**Bond dissociation enthalpy by substituent, computed (isolated molecules, 298.15 K, machine-learned potential, ±2 kJ/mol)**

substituent: molecule, product, bond dissociation enthalpy (kJ/mol)
amino: CC(=O)COC(=O)c1cccc(N)c1, CC(=O)[CH]OC(=O)c1cccc(N)c1 + [H], 372
H: CC(=O)COC(=O)c1ccccc1, CC(=O)[CH]OC(=O)c1ccccc1 + [H], 373
ethynyl: C#Cc1cccc(C(=O)OCC(C)=O)c1, C#Cc1cccc(C(=O)O[CH]C(C)=O)c1 + [H], 374
aminomethyl: CC(=O)COC(=O)c1cccc(CN)c1, CC(=O)[CH]OC(=O)c1cccc(CN)c1 + [H], 375
methoxycarbonyl: COC(=O)c1cccc(C(=O)OCC(C)=O)c1, COC(=O)c1cccc(C(=O)O[CH]C(C)=O)c1 + [H], 375
methyl: CC(=O)COC(=O)c1cccc(C)c1, CC(=O)[CH]OC(=O)c1cccc(C)c1 + [H], 376
hydroxy: CC(=O)COC(=O)c1cccc(O)c1, CC(=O)[CH]OC(=O)c1cccc(O)c1 + [H], 376
ethyl: CCc1cccc(C(=O)OCC(C)=O)c1, CCc1cccc(C(=O)O[CH]C(C)=O)c1 + [H], 376
isopropyl: CC(=O)COC(=O)c1cccc(C(C)C)c1, CC(=O)[CH]OC(=O)c1cccc(C(C)C)c1 + [H], 376
carboxy: CC(=O)COC(=O)c1cccc(C(=O)O)c1, CC(=O)[CH]OC(=O)c1cccc(C(=O)O)c1 + [H], 376
vinyl: C=Cc1cccc(C(=O)OCC(C)=O)c1, C=Cc1cccc(C(=O)O[CH]C(C)=O)c1 + [H], 376
formyl: CC(=O)COC(=O)c1cccc(C=O)c1, CC(=O)[CH]OC(=O)c1cccc(C=O)c1 + [H], 376
cyclopropyl: CC(=O)COC(=O)c1cccc(C2CC2)c1, CC(=O)[CH]OC(=O)c1cccc(C2CC2)c1 + [H], 376
acetyl: CC(=O)COC(=O)c1cccc(C(C)=O)c1, CC(=O)[CH]OC(=O)c1cccc(C(C)=O)c1 + [H], 376
carbamoyl: CC(=O)COC(=O)c1cccc(C(N)=O)c1, CC(=O)[CH]OC(=O)c1cccc(C(N)=O)c1 + [H], 377
hydroxymethyl: CC(=O)COC(=O)c1cccc(CO)c1, CC(=O)[CH]OC(=O)c1cccc(CO)c1 + [H], 377
acetoxy: CC(=O)COC(=O)c1cccc(OC(C)=O)c1, CC(=O)[CH]OC(=O)c1cccc(OC(C)=O)c1 + [H], 377
nitro: CC(=O)COC(=O)c1cccc([N+](=O)[O-])c1, CC(=O)[CH]OC(=O)c1cccc([N+](=O)[O-])c1 + [H], 377
chloro: CC(=O)COC(=O)c1cccc(Cl)c1, CC(=O)[CH]OC(=O)c1cccc(Cl)c1 + [H], 378
bromo: CC(=O)COC(=O)c1cccc(Br)c1, CC(=O)[CH]OC(=O)c1cccc(Br)c1 + [H], 378

phenyl: C=CC(C)(C)Cc1ccccc1, C=C[C](C)C + [CH2]c1ccccc1, 254
ethynyl: C#CCC(C)(C)C=C, C#C[CH2] + C=C[C](C)C, 261
dimethylamino: C=CC(C)(C)CN(C)C, C=C[C](C)C + [CH2]N(C)C, 262
methylthio: C=CC(C)(C)CSC, C=C[C](C)C + [CH2]SC, 270
mercapto: C=CC(C)(C)CS, C=C[C](C)C + [CH2]S, 281
cyano: C=CC(C)(C)CC#N, C=C[C](C)C + [CH2]C#N, 281
acetamido: C=CC(C)(C)CNC(C)=O, C=C[C](C)C + [CH2]NC(C)=O, 284
methoxycarbonyl: C=CC(C)(C)CC(=O)OC, C=C[C](C)C + [CH2]C(=O)OC, 287
cyclopropyl: C=CC(C)(C)CC1CC1, C=C[C](C)C + [CH2]C1CC1, 291
isopropyl: C=CC(C)(C)CC(C)C, C=C[C](C)C + [CH2]C(C)C, 293
methyl: C=CC(C)(C)CC, C=C[C](C)C + [CH2]C, 300
hydroxymethyl: C=CC(C)(C)CCO, C=C[C](C)C + [CH2]CO, 300
aminomethyl: C=CC(C)(C)CCN, C=C[C](C)C + [CH2]CN, 301
ethyl: C=CC(C)(C)CCC, C=C[C](C)C + [CH2]CC, 301
chloro: C=CC(C)(C)CCl, C=C[C](C)C + [CH2]Cl, 301
benzyl: C=CC(C)(C)CCc1ccccc1, C=C[C](C)C + [CH2]Cc1ccccc1, 305
acetoxy: C=CC(C)(C)COC(C)=O, C=C[C](C)C + [CH2]OC(C)=O, 305
trifluoromethyl: C=CC(C)(C)CC(F)(F)F, C=C[C](C)C + [CH2]C(F)(F)F, 308
methylsulfonyl: C=CC(C)(C)CS(C)(=O)=O, C=C[C](C)C + [CH2]S(C)(=O)=O, 310
fluoro: C=CC(C)(C)CF, C=C[C](C)C + [CH2]F, 315